Geometry and vibrations, calculated (gas phase, Å, at the energy minimum)

FC[C@@H](F)C(F)F, C3H4F4:

Vibrational wavenumbers, cm⁻¹: 83, 99, 191, 233, 315, 403, 504, 574, 711, 898, 962, 1098, 1124, 1140, 1153, 1194, 1290, 1331, 1358, 1404, 1436, 1462, 1504, 3080, 3093, 3123, 3147
Zero-point energy: 47.0 kcal/mol
Entropy at 298.15 K (vibrations below 60 cm^-1 counted as 60): 350.5 J/(mol K)
Rotational constants (GHz): 3.838, 1.756, 1.514

11
C3H4F4
F 0.2345 0.7816 2.2649
C 0.1126 -0.1397 1.2450
C 0.1579 0.5824 -0.0753
F 1.4434 1.0106 -0.3357
C -0.2666 -0.3021 -1.2293
F -1.5983 -0.5374 -1.1320
F 0.3651 -1.4983 -1.1654
H -0.8393 -0.6569 1.3555
H 0.9355 -0.8468 1.3160
H -0.4924 1.4570 -0.0483
H -0.0523 0.1496 -2.1955

CC(C)(C)[C@@H]1c2ccccc2S[C@@H]1CNC1CNNC1, C16H25N3S:

Vibrational wavenumbers, cm⁻¹: 26, 33, 50, 64, 87, 107, 131, 151, 171, 180, 194, 219, 243, 258, 276, 281, 284, 301, 314, 372, 384, 413, 425, 432, 451, 470, 491, 518, 526, 594, 685, 701, 708, 715, 738, 757, 771, 789, 829, 841, 844, 868, 882, 908, 913, 941, 946, 953, 956, 964, 968, 995, 1000, 1013, 1029, 1042, 1051, 1053, 1063, 1080, 1100, 1109, 1120, 1145, 1154, 1169, 1176, 1189, 1208, 1228, 1239, 1245, 1258, 1266, 1285, 1297, 1305, 1320, 1327, 1332, 1342, 1356, 1361, 1385, 1404, 1406, 1408, 1436, 1437, 1477, 1485, 1487, 1489, 1491, 1495, 1496, 1509, 1512, 1518, 1522, 1527, 1533, 1618, 1636, 2953, 2964, 2974, 3029, 3035, 3042, 3046, 3047, 3085, 3099, 3101, 3104, 3105, 3113, 3116, 3120, 3136, 3144, 3183, 3194, 3205, 3221, 3497, 3502, 3528
Zero-point energy: 248.4 kcal/mol
Entropy at 298.15 K (vibrations below 60 cm^-1 counted as 60): 593.4 J/(mol K)
Rotational constants (GHz): 0.466, 0.194, 0.158

45
C16H25N3S
C 0.3032 2.5557 2.9679
C 0.0942 1.9449 1.5759
C 1.3570 2.1704 0.7405
C -1.0713 2.7068 0.9373
C -0.3078 0.4583 1.7516
C 0.7373 -0.5633 2.1743
C 1.9690 -0.3868 2.7949
C 2.7328 -1.4916 3.1726
C 2.2709 -2.7816 2.9448
C 1.0415 -2.9823 2.3243
C 0.2968 -1.8745 1.9460
S -1.2765 -1.9380 1.1629
C -1.0612 -0.2142 0.5827
C -0.3494 -0.2085 -0.7637
N -1.0957 -0.9767 -1.7460
C -0.4614 -0.9850 -3.0603
C -1.0767 -2.0949 -3.9301
N -1.9963 -1.4343 -4.8834
N -2.1273 -0.0624 -4.4805
C -0.8555 0.2698 -3.8407
H 0.5782 3.6070 2.8730
H 1.0844 2.0556 3.5350
H -0.6174 2.5000 3.5506
H 1.2424 1.8307 -0.2860
H 1.5776 3.2385 0.7098
H 2.2232 1.6636 1.1598
H -0.8528 3.7753 0.9328
H -1.2547 2.4026 -0.0925
H -1.9913 2.5560 1.5048
H -1.0446 0.4600 2.5683
H 2.3536 0.6006 2.9965
H 3.6908 -1.3375 3.6482
H 2.8688 -3.6322 3.2399
H 0.6755 -3.9808 2.1303
H -2.0603 0.2015 0.4650
H -0.2846 0.8182 -1.1229
H 0.6813 -0.5739 -0.6374
H -1.1748 -1.9278 -1.4051
H 0.6285 -1.0919 -2.9828
H -0.3178 -2.6610 -4.4682
H -1.6383 -2.7882 -3.3026
H -1.5600 -1.4023 -5.7948
H -2.8455 -0.0598 -3.7652
H -0.9651 1.1493 -3.2080
H -0.1207 0.4847 -4.6195